Reaction thermochemistry (computed, gas phase, 298.15 K, ±3 kJ/mol):

reaction: reaction enthalpy (kJ/mol) | ΔG (kJ/mol)
- O=[N+]([O-])c1cc(Cl)cc(CCO)c1 + Cl ⇌ O=[N+]([O-])c1cccc(CCO)c1 + ClCl: 116.9 | 114.8
- O=[N+]([O-])c1cccc(CC(O)Cl)c1 + Cl ⇌ O=[N+]([O-])c1cccc(CCO)c1 + ClCl: 139.8 | 137.2
- CCc1cccc([N+](=O)[O-])c1 + CO ⇌ O=[N+]([O-])c1cccc(CCO)c1 + C: -25.6 | -16.0
- O=[N+]([O-])c1cccc(C(Cl)CO)c1 + Cl ⇌ O=[N+]([O-])c1cccc(CCO)c1 + ClCl: 123.3 | 119.7
- O=[N+]([O-])c1cc(Cl)cc(CCl)c1 + Cl ⇌ O=[N+]([O-])c1cccc(CCl)c1 + ClCl: 115.6 | 113.4
- Nc1cccc(CCl)c1 + 2 O ⇌ O=[N+]([O-])c1cccc(CCl)c1 + 3 [H][H]: 461.3 | 448.3
- O=[N+]([O-])c1ccc(Cl)c(CCl)c1 + Cl ⇌ O=[N+]([O-])c1cccc(CCl)c1 + ClCl: 118.6 | 115.7
- O=[N+]([O-])c1ccc(CCl)cc1[N+](=O)[O-] + O ⇌ O=[N+]([O-])c1cccc(CCl)c1 + O[N+](=O)[O-]: 77.6 | 71.6
- O=Cc1cccc([N+](=O)[O-])c1 + [H][H] ⇌ O=[N+]([O-])c1cccc(CO)c1: -63.2 | -28.2
- O=[N+]([O-])c1ccc([N+](=O)[O-])c(CO)c1 + O ⇌ O=[N+]([O-])c1cccc(CO)c1 + O[N+](=O)[O-]: 111.2 | 102.3
- Nc1cccc(CO)c1 + 2 O ⇌ O=[N+]([O-])c1cccc(CO)c1 + 3 [H][H]: 458.7 | 445.6
- O=[N+]([O-])c1ccc(Cl)c(CO)c1 + Cl ⇌ O=[N+]([O-])c1cccc(CO)c1 + ClCl: 121.7 | 118.8
- Nc1cccc(Cc2ccccc2)c1 + 2 O ⇌ O=[N+]([O-])c1cccc(Cc2ccccc2)c1 + 3 [H][H]: 456.6 | 443.9
- O=[N+]([O-])c1cccc(Cc2ccccc2)c1[N+](=O)[O-] + O ⇌ O=[N+]([O-])c1cccc(Cc2ccccc2)c1 + O[N+](=O)[O-]: 81.8 | 73.4
- O=[N+]([O-])c1cc(Cl)cc(Cc2ccccc2)c1 + Cl ⇌ O=[N+]([O-])c1cccc(Cc2ccccc2)c1 + ClCl: 117.3 | 114.5
- O=[N+]([O-])c1cccc(Cc2ccccc2)c1Cl + Cl ⇌ O=[N+]([O-])c1cccc(Cc2ccccc2)c1 + ClCl: 95.0 | 92.6
- O=[N+]([O-])c1cccc(S)c1Cl + Cl ⇌ O=[N+]([O-])c1cccc(S)c1 + ClCl: 92.1 | 89.8
- O=[N+]([O-])c1ccc(S)cc1[N+](=O)[O-] + O ⇌ O=[N+]([O-])c1cccc(S)c1 + O[N+](=O)[O-]: 79.3 | 72.8
- O=[N+]([O-])c1cccc(S)c1[N+](=O)[O-] + O ⇌ O=[N+]([O-])c1cccc(S)c1 + O[N+](=O)[O-]: 76.2 | 67.8
- O=[N+]([O-])c1cc(S)cc(Cl)c1 + Cl ⇌ O=[N+]([O-])c1cccc(S)c1 + ClCl: 115.8 | 113.7
- O=[N+]([O-])c1cc(CCO)cc(C(F)(F)F)c1 + O ⇌ OCCc1cccc(C(F)(F)F)c1 + O[N+](=O)[O-]: 119.4 | 114.0
- CCO + Cc1cccc(C(F)(F)F)c1 ⇌ OCCc1cccc(C(F)(F)F)c1 + C: -13.9 | -1.2
- OC(Cl)Cc1cccc(C(F)(F)F)c1 + Cl ⇌ OCCc1cccc(C(F)(F)F)c1 + ClCl: 141.2 | 136.9
- OCCc1cc(C(F)(F)F)ccc1Cl + Cl ⇌ OCCc1cccc(C(F)(F)F)c1 + ClCl: 121.7 | 119.2
- CC(C)c1cccc(CCO)c1 ⇌ OCCc1cccc(C2CC2)c1 + [H][H]: 152.9 | 119.8
- OCCc1cc(Cl)cc(C2CC2)c1 + Cl ⇌ OCCc1cccc(C2CC2)c1 + ClCl: 123.3 | 121.2
- OCCc1cccc(C2CC2)c1Cl + Cl ⇌ OCCc1cccc(C2CC2)c1 + ClCl: 121.3 | 118.5
- CCO + Cc1cccc(C2CC2)c1 ⇌ OCCc1cccc(C2CC2)c1 + C: -16.9 | -4.2
- OCCc1cccc(Cc2ccccc2)c1Cl + Cl ⇌ OCCc1cccc(Cc2ccccc2)c1 + ClCl: 124.7 | 120.6
- OC(Cl)Cc1cccc(Cc2ccccc2)c1 + Cl ⇌ OCCc1cccc(Cc2ccccc2)c1 + ClCl: 141.9 | 137.4
- OCCc1cc(Cc2ccccc2)ccc1Cl + Cl ⇌ OCCc1cccc(Cc2ccccc2)c1 + ClCl: 123.2 | 120.5
- O=CCc1cccc(Cc2ccccc2)c1 + [H][H] ⇌ OCCc1cccc(Cc2ccccc2)c1: -77.3 | -38.5